Bond dissociation enthalpies, computed (isolated molecules, 298.15 K, some bonds left out, machine-learned potential, ±0.02 eV):

**C=CC(OC=N)S(C)=O**

bond: radicals formed; bond dissociation enthalpy (eV)
C-H: [CH]=CC(OC=N)S(C)=O + hydrogen atom, [H]; 4.821
C-H: C=[C]C(OC=N)S(C)=O + hydrogen atom, [H]; 4.742
C-H: C=CC(O[C]=N)S(C)=O + hydrogen atom, [H]; 4.422
C-H: [CH2]S(=O)C(C=C)OC=N + hydrogen atom, [H]; 4.385
C-C: vinyl radical, [CH]=C + CS(=O)[CH]OC=N; 4.359
N-H: C=CC(OC=[N])S(C)=O + hydrogen atom, [H]; 4.338
C-H: C=C[C](OC=N)S(C)=O + hydrogen atom, [H]; 3.777
C-O: C=C[CH]S(C)=O + N=C[O]; 2.830
C-S: C=CC(OC=N)[S]=O + methyl radical, [CH3]; 2.392
C-S: C=C[CH]OC=N + C[S]=O; 1.570

**C=CC(S)OC=N**

C-H: [CH]=CC(S)OC=N + hydrogen atom, [H]; 4.864
C-H: C=[C]C(S)OC=N + hydrogen atom, [H]; 4.773
C-H: C=CC(S)O[C]=N + hydrogen atom, [H]; 4.409
N-H: C=CC(S)OC=[N] + hydrogen atom, [H]; 4.318
C-C: vinyl radical, [CH]=C + N=CO[CH]S; 4.236
C-O: C=CC([O])S + [CH]=N; 4.150
S-H: C=CC([S])OC=N + hydrogen atom, [H]; 3.802
C-H: C=C[C](S)OC=N + hydrogen atom, [H]; 3.655
C-O: C=C[CH]S + N=C[O]; 2.795
C-S: C=C[CH]OC=N + sulfanyl radical, [SH]; 2.580

**C=CC([SiH3])OC=N**

C-H: [CH]=CC([SiH3])OC=N + hydrogen atom, [H]; 4.844
C-H: C=[C]C([SiH3])OC=N + hydrogen atom, [H]; 4.687
C-H: C=CC([SiH3])O[C]=N + hydrogen atom, [H]; 4.385
N-H: C=CC([SiH3])OC=[N] + hydrogen atom, [H]; 4.314
C-C: vinyl radical, [CH]=C + N=CO[CH][SiH3]; 3.991
Si-H: C=CC([SiH2])OC=N + hydrogen atom, [H]; 3.948
C-O: C=CC([O])[SiH3] + [CH]=N; 3.818
C-H: C=C[C]([SiH3])OC=N + hydrogen atom, [H]; 3.478
C-Si: C=C[CH]OC=N + [SiH3]; 2.846
C-O: C=C[CH][SiH3] + N=C[O]; 2.686

**C=CCC(C=C)OC=N**

C-H: [CH]=CC(CC=C)OC=N + hydrogen atom, [H]; 4.839
C-H: [CH]=CCC(C=C)OC=N + hydrogen atom, [H]; 4.828
C-H: C=[C]C(CC=C)OC=N + hydrogen atom, [H]; 4.748
C-H: C=[C]CC(C=C)OC=N + hydrogen atom, [H]; 4.689
C-C: vinyl radical, [CH]=C + [CH2]C(C=C)OC=N; 4.401
C-H: C=CCC(C=C)O[C]=N + hydrogen atom, [H]; 4.364
C-C: C=CC[CH]OC=N + vinyl radical, [CH]=C; 4.288
N-H: C=CCC(C=C)OC=[N] + hydrogen atom, [H]; 4.286
C-O: C=CCC([O])C=C + [CH]=N; 4.276
C-H: C=C[CH]C(C=C)OC=N + hydrogen atom, [H]; 3.768
C-H: C=CC[C](C=C)OC=N + hydrogen atom, [H]; 3.669
C-O: C=C[CH]CC=C + N=C[O]; 2.948
C-C: allyl radical, [CH2]C=C + C=C[CH]OC=N; 2.577

**C=CCOC=N**

C-H: [CH]=CCOC=N + hydrogen atom, [H]; 4.838
C-H: C=[C]COC=N + hydrogen atom, [H]; 4.748
C-H: C=CCO[C]=N + hydrogen atom, [H]; 4.387
C-C: vinyl radical, [CH]=C + [CH2]OC=N; 4.303
N-H: C=CCOC=[N] + hydrogen atom, [H]; 4.293
C-O: C=CC[O] + [CH]=N; 4.277
C-H: C=C[CH]OC=N + hydrogen atom, [H]; 3.613
C-O: allyl radical, [CH2]C=C + N=C[O]; 2.881

**C=CC(N)OCC=CC**

C-H: [CH]=CC(N)OCC=CC + hydrogen atom, [H]; 4.834
C-H: C=[C]C(N)OCC=CC + hydrogen atom, [H]; 4.755
C-H: C=CC(N)OC[C]=CC + hydrogen atom, [H]; 4.754
C-H: C=CC(N)OCC=[C]C + hydrogen atom, [H]; 4.693
N-H: C=CC([NH])OCC=CC + hydrogen atom, [H]; 4.457
C-C: [CH]=CCOC(N)C=C + methyl radical, [CH3]; 4.424
C-C: [CH2]OC(N)C=C + [CH]=CC; 4.224
C-C: vinyl radical, [CH]=C + CC=CCO[CH]N; 4.179
C-H: [CH2]C=CCOC(N)C=C + hydrogen atom, [H]; 3.788
C-H: C=C[C](N)OCC=CC + hydrogen atom, [H]; 3.519
C-H: C=CC(N)O[CH]C=CC + hydrogen atom, [H]; 3.494
C-N: C=C[CH]OCC=CC + amino radical, [NH2]; 3.167
C-O: C=CC(N)[O] + [CH2]C=CC; 3.080
C-O: C=C[CH]N + CC=CC[O]; 3.023